**Bonds broken and formed (computed, isolated molecules, 298.15 K, bond dissociation enthalpies in kJ/mol, ±2 kJ/mol)**

C#CCCC(O)CN + hydrogen fluoride, F -> C#CCCC(O)F + methylamine, CN: ΔH 29.6 kJ/mol
  broken: C-C in C#CCCC(O)CN 339.9, F-H in hydrogen fluoride, F 570.3
  formed: C-F in C#CCCC(O)F 492.8, C-H in methylamine, CN 387.8

C=CC(C)CCCO + ammonia, N -> C=CC(C)CN + ethanol, CCO: ΔH 34.6 kJ/mol
  broken: C-C in C=CC(C)CCCO 375.0, N-H in ammonia, N 448.6
  formed: C-N in C=CC(C)CN 362.7, C-H in ethanol, CCO 426.3